Electron affinities of radicals (computed, isolated molecules, 298.15 K, machine-learned potential, ±2 kJ/mol)

radical: anion, electron affinity (kJ/mol)
NC1(N[O])CCCCS1: NC1(N[O-])CCCCS1, 101
Cc1ccc(C=NO)c(C(=O)[C]2OC2CC(=O)c2ncns2)c1: Cc1ccc(C=NO)c(C(=O)[C-]2OC2CC(=O)c2ncns2)c1, 218
[CH2]C(=O)c1ccc(Br)s1: [CH2-]C(=O)c1ccc(Br)s1, 228
O=C1OC(C(F)(F)F)C[C]1Cl: O=C1OC(C(F)(F)F)C[C-]1Cl, 230
Cc1ccc(C=N[O])c(C(=O)C2OC2CC(=O)c2ncns2)c1: Cc1ccc(C=N[O-])c(C(=O)C2OC2CC(=O)c2ncns2)c1, 238
C#CC[N]C(=O)OCC#C: C#CC[N-]C(=O)OCC#C, 299
[C]#Cc1cc2ccc(C3CC3)cc2o1: [C-]#Cc1cc2ccc(C3CC3)cc2o1, 313
Cc1ccc(C=NO)c(C(=O)C2OC2[CH]C(=O)c2ncns2)c1: Cc1ccc(C=NO)c(C(=O)C2OC2[CH-]C(=O)c2ncns2)c1, 321
[C]#CCNC(=O)OCC#C: [C-]#CCNC(=O)OCC#C, 328
[C]#CCOC(=O)NCC#C: [C-]#CCOC(=O)NCC#C, 350